**Calculated enthalpies of isomers of C14H19N7O2 (gas phase, 298.15 K, machine-learned potential, ±1.4 kJ/mol)**

isomer	ΔH relative to the lowest isomer listed (kJ/mol)
NNc1c[nH]c(Nc2coc(/N=N/[C@]34CCC[C@H]3OCN4)c2)c1	0.0
NNc1c[nH]c(Nc2coc(/N=N/[C@]34CCC[C@@H]3OCN4)c2)c1	59.3